## Electron affinities of radicals (computed, isolated molecules, 298.15 K, machine-learned potential, ±2 kJ/mol)

radical,anion,electron affinity (kJ/mol)
[NH]C(=O)CNc1cccc(Cl)c1,[NH-]C(=O)CNc1cccc(Cl)c1,342.9
NC(=O)[CH]Nc1cccc(Cl)c1,NC(=O)[CH-]Nc1cccc(Cl)c1,165.3
NC(=O)C[N]c1cccc(Cl)c1,NC(=O)C[N-]c1cccc(Cl)c1,223.8
CC1CCC(Sc2cccc(CCC(Cl)C3=N[N]C(F)=C3)c2)C1,CC1CCC(Sc2cccc(CCC(Cl)c3cc(F)[n-]n3)c2)C1,370.4
COC([N]C(=O)c1ccccc1)OC,COC([N-]C(=O)c1ccccc1)OC,318.3